Geometry (computed, gas phase, Å, at the energy minimum)

O=C(O)[C@@H]1NC(=O)[C@H]1c1ccc(C(F)(F)F)cc1, C11H8F3NO3:

Rotational constants (GHz): 0.946, 0.186, 0.163

26
O=C(O)[C@@H]1NC(=O)[C@H]1c1ccc(C(F)(F)F)cc1
O 2.589 -3.380 -1.889
C 2.341 -2.515 -1.096
O 3.262 -1.677 -0.583
C 0.978 -2.199 -0.542
N -0.092 -3.040 -1.038
C -0.768 -2.038 -1.685
O -1.768 -2.017 -2.346
C 0.264 -0.987 -1.222
C -0.205 0.132 -0.343
C 0.672 0.708 0.576
C 0.254 1.751 1.390
C -1.050 2.224 1.284
C -1.485 3.385 2.127
F -0.883 3.388 3.322
F -1.188 4.556 1.543
F -2.804 3.383 2.343
C -1.930 1.662 0.367
C -1.508 0.617 -0.446
H 4.111 -1.916 -0.979
H 1.028 -2.121 0.544
H -0.138 -4.039 -1.148
H 0.832 -0.611 -2.075
H 1.687 0.338 0.655
H 0.932 2.190 2.106
H -2.942 2.032 0.293
H -2.189 0.172 -1.158

O=C(O)[C@H]1NC(=O)[C@H]1c1ccc(C(F)(F)F)cc1, C11H8F3NO3:

Rotational constants (GHz): 0.849, 0.224, 0.208

26
O=C(O)[C@H]1NC(=O)[C@H]1c1ccc(C(F)(F)F)cc1
O -2.638 -0.119 1.551
C -1.600 -0.587 1.934
O -0.739 0.050 2.742
C -1.081 -1.954 1.570
N -2.007 -2.750 0.786
C -1.296 -2.663 -0.386
O -1.533 -2.994 -1.512
C -0.116 -1.961 0.326
C 0.352 -0.651 -0.223
C -0.475 0.130 -1.030
C -0.041 1.367 -1.491
C 1.225 1.826 -1.149
C 1.675 3.183 -1.601
F 3.002 3.242 -1.760
F 1.351 4.131 -0.707
F 1.116 3.538 -2.761
C 2.062 1.054 -0.350
C 1.623 -0.180 0.106
H -1.102 0.931 2.902
H -0.683 -2.447 2.455
H -2.998 -2.875 0.916
H 0.719 -2.640 0.486
H -1.455 -0.229 -1.311
H -0.681 1.965 -2.122
H 3.048 1.412 -0.096
H 2.273 -0.784 0.725